# Geometry and vibrations, computed (gas phase, Å, at the energy minimum)

## CP(C)c1nnc(N)nc1NN, C5H11N6P

Vibrational wavenumbers, cm⁻¹: 16, 55, 76, 141, 155, 182, 187, 202, 210, 216, 245, 304, 366, 376, 391, 403, 461, 501, 533, 540, 621, 696, 725, 733, 747, 775, 816, 837, 893, 920, 973, 979, 1042, 1096, 1133, 1177, 1219, 1312, 1322, 1327, 1361, 1376, 1461, 1472, 1473, 1483, 1487, 1533, 1578, 1598, 1643, 1708, 3034, 3036, 3127, 3128, 3134, 3136, 3468, 3539, 3607, 3627, 3739
Zero-point energy: 476 kJ/mol
Entropy at 298.15 K (vibrations below 60 cm^-1 counted as 60): 480.3 J/(mol K)
Rotational constants (GHz): 1.150, 0.626, 0.454

23
CP(C)c1nnc(N)nc1NN C5H11N6P
H 2.73 -1.09 -1.08
H -0.60 -0.65 -3.09
H 2.46 -2.79 -1.53
N 0.99 2.04 0.22
H -1.65 -1.75 0.58
C 0.39 -1.02 -2.82
C 0.20 -0.10 -0.19
H 0.54 4.07 1.45
H 0.65 -1.82 -3.50
H -3.35 0.02 1.75
C -0.84 0.11 0.77
N -2.73 -0.74 2.00
H -2.28 -0.44 2.86
P 0.36 -1.68 -1.11
N -0.01 3.32 1.83
N -1.75 -0.85 1.01
H 2.33 -2.29 0.16
H 1.12 -0.21 -2.90
C 2.15 -1.98 -0.86
C 0.01 2.16 1.13
H -0.86 3.55 2.30
N -0.92 1.25 1.44
N 1.06 0.87 -0.43

## CCC=C=C[C@H]1CO1, C7H10O

Vibrational wavenumbers, cm⁻¹: 55, 72, 95, 156, 199, 277, 353, 356, 440, 496, 644, 719, 808, 838, 851, 869, 898, 953, 1009, 1091, 1098, 1106, 1130, 1156, 1166, 1191, 1271, 1280, 1295, 1360, 1387, 1422, 1482, 1496, 1503, 1509, 1533, 2024, 3031, 3044, 3062, 3108, 3119, 3126, 3140, 3148, 3156, 3204
Zero-point energy: 399 kJ/mol
Entropy at 298.15 K (vibrations below 60 cm^-1 counted as 60): 390.7 J/(mol K)
Rotational constants (GHz): 5.417, 0.865, 0.787

18
CCC=C=C[C@H]1CO1 C7H10O
C -1.12 -1.61 1.60
H -1.88 -2.39 1.51
H -2.57 0.03 1.20
C 0.64 1.86 -0.86
H -0.54 0.51 -2.12
C -0.35 0.79 -1.09
C 0.22 -2.12 1.09
C -1.00 0.20 -0.11
H 0.79 2.16 0.17
H -1.04 -1.37 2.66
O 0.60 2.96 -1.79
H 0.16 -2.38 0.03
H 0.99 -1.36 1.19
H 1.80 1.46 -2.69
H 0.53 -3.00 1.64
C 1.73 2.09 -1.82
C -1.62 -0.38 0.87
H 2.66 2.54 -1.47

## NC(=O)[C@]1(Cl)CCCOC1, C6H10ClNO2

Vibrational wavenumbers, cm⁻¹: 34, 122, 177, 221, 240, 296, 299, 352, 361, 406, 427, 478, 528, 606, 623, 644, 754, 834, 881, 894, 940, 973, 1010, 1057, 1075, 1105, 1145, 1170, 1183, 1230, 1269, 1309, 1338, 1359, 1385, 1397, 1401, 1419, 1484, 1490, 1496, 1512, 1610, 1750, 2988, 3020, 3052, 3055, 3100, 3110, 3118, 3120, 3606, 3746
Zero-point energy: 432 kJ/mol
Entropy at 298.15 K (vibrations below 60 cm^-1 counted as 60): 400.9 J/(mol K)
Rotational constants (GHz): 1.737, 0.969, 0.818

20
NC(=O)[C@]1(Cl)CCCOC1 C6H10ClNO2
H -0.04 -2.56 2.99
C -0.94 1.29 -1.18
N 0.01 -1.64 2.59
H -2.04 0.12 0.29
C 0.07 -0.15 0.62
H 0.60 2.15 -2.44
Cl 0.09 1.16 1.86
O 1.46 1.14 -0.93
H 0.01 -0.83 3.17
C 0.01 -1.54 1.25
C 0.40 1.24 -1.87
O -0.02 -2.51 0.50
H -1.74 1.34 -1.92
H 1.40 -0.92 -0.85
C -1.13 0.06 -0.30
C 1.37 -0.05 -0.19
H 0.45 0.39 -2.56
H -1.19 -0.84 -0.93
H 2.23 -0.07 0.48
H -1.00 2.20 -0.57

## C=C[C@H](S/C=C\OC(F)(F)F)c1cccs1, C10H9F3OS2

Vibrational wavenumbers, cm⁻¹: 14, 19, 30, 40, 53, 83, 101, 121, 156, 164, 211, 270, 304, 355, 392, 416, 441, 479, 519, 555, 586, 588, 620, 633, 661, 699, 710, 713, 731, 766, 802, 809, 847, 874, 892, 915, 927, 940, 955, 1013, 1062, 1091, 1099, 1144, 1190, 1207, 1208, 1237, 1252, 1270, 1305, 1321, 1321, 1384, 1397, 1458, 1479, 1577, 1682, 1689, 3070, 3142, 3164, 3192, 3210, 3227, 3232, 3240, 3256
Zero-point energy: 452 kJ/mol
Entropy at 298.15 K (vibrations below 60 cm^-1 counted as 60): 546.8 J/(mol K)
Rotational constants (GHz): 0.875, 0.167, 0.153

25
C=C[C@H](S/C=C\OC(F)(F)F)c1cccs1 C10H9F3OS2
O 2.86 -0.63 -2.13
H -1.60 -1.91 1.02
H -1.25 0.88 -0.23
F 3.33 0.63 -3.90
C 3.72 -0.39 -3.14
H 1.44 -1.34 -3.51
H -0.45 0.95 5.32
F 4.90 -0.11 -2.62
C -1.81 -1.10 0.34
H -3.01 -0.37 -1.24
C -1.29 1.93 2.22
C -0.92 0.10 0.46
H -1.41 3.08 4.10
C -1.15 2.15 3.61
H -0.41 -1.19 -1.90
C -0.66 1.06 4.27
C -0.89 0.67 1.84
S 0.82 -0.32 0.03
C -2.79 -1.18 -0.55
H -3.42 -2.06 -0.61
C 1.57 -0.96 -2.50
H -1.66 2.66 1.51
C 0.58 -0.86 -1.62
S -0.35 -0.24 3.20
F 3.85 -1.45 -3.95

## ON/C(=C/B(O)O)c1cnnc(OCc2nnns2)n1, C7H8BN7O4S

Vibrational wavenumbers, cm⁻¹: 22, 24, 38, 44, 52, 96, 119, 138, 139, 175, 196, 228, 240, 243, 272, 332, 345, 365, 372, 428, 468, 508, 518, 544, 557, 568, 608, 615, 629, 651, 662, 672, 692, 718, 747, 751, 758, 816, 869, 879, 929, 936, 966, 997, 1010, 1023, 1036, 1051, 1063, 1103, 1122, 1195, 1215, 1238, 1262, 1277, 1322, 1369, 1375, 1400, 1418, 1423, 1428, 1461, 1479, 1499, 1515, 1572, 1599, 1672, 3093, 3144, 3169, 3238, 3528, 3675, 3851, 3896
Zero-point energy: 494 kJ/mol
Entropy at 298.15 K (vibrations below 60 cm^-1 counted as 60): 578.4 J/(mol K)
Rotational constants (GHz): 0.735, 0.139, 0.129

28
ON/C(=C/B(O)O)c1cnnc(OCc2nnns2)n1 C7H8BN7O4S
N 0.25 0.67 -1.82
C 3.68 0.52 0.15
N 4.84 -1.89 -2.65
C 4.22 -0.44 -0.86
O 2.50 0.05 0.79
N 1.40 0.59 -1.14
N 5.68 -1.87 -1.69
C 1.36 0.14 0.10
O -4.88 1.92 0.12
N 5.36 -1.06 -0.65
C -2.09 -0.59 0.81
O -2.82 -2.19 2.37
C -3.28 0.05 0.79
H -2.90 -1.46 3.00
H -1.77 0.39 -1.79
H 4.42 0.61 0.94
H -5.54 1.27 0.38
H -0.93 -1.89 1.81
B -3.60 1.46 0.22
S 3.55 -0.87 -2.36
C -0.86 -0.13 0.12
O -2.60 2.31 -0.15
N -1.87 -1.81 1.43
C -0.86 0.33 -1.21
H -4.08 -0.48 1.29
H 3.49 1.49 -0.31
H -2.95 3.15 -0.46
N 0.27 -0.25 0.78

## O=C(c1ccccn1)[C@H]1CNc2ccccc21, C14H12N2O

Vibrational wavenumbers, cm⁻¹: 29, 45, 75, 92, 158, 161, 206, 262, 295, 330, 391, 410, 425, 452, 484, 510, 537, 563, 607, 625, 666, 693, 739, 750, 757, 761, 788, 809, 863, 884, 898, 924, 941, 959, 986, 990, 1012, 1022, 1032, 1042, 1064, 1068, 1092, 1113, 1116, 1164, 1168, 1183, 1202, 1237, 1262, 1284, 1286, 1297, 1320, 1343, 1357, 1364, 1449, 1470, 1501, 1503, 1509, 1526, 1617, 1634, 1640, 1655, 1752, 3017, 3108, 3118, 3176, 3179, 3192, 3195, 3200, 3211, 3211, 3222, 3609
Zero-point energy: 609 kJ/mol
Entropy at 298.15 K (vibrations below 60 cm^-1 counted as 60): 476.8 J/(mol K)
Rotational constants (GHz): 0.891, 0.345, 0.283

29
O=C(c1ccccn1)[C@H]1CNc2ccccc21 C14H12N2O
C 1.06 -1.05 -0.97
H -4.63 -2.41 0.08
H -0.45 1.44 -1.39
H -4.10 -1.59 2.39
C 3.52 -0.07 -0.04
H 2.10 -2.92 -1.24
H 4.25 -2.05 -0.42
C -3.84 -1.69 0.25
C -3.55 -1.23 1.53
C 2.40 0.75 -0.10
C 1.18 0.26 -0.57
C -1.84 0.12 0.55
H -2.26 0.10 2.65
C 3.39 -1.39 -0.46
C -0.76 1.15 0.70
C -3.10 -1.20 -0.82
N -2.11 -0.32 -0.68
H 4.47 0.30 0.32
H 1.25 3.09 -1.25
H 0.11 -1.42 -1.34
C 2.18 -1.89 -0.92
C 0.16 1.39 -0.49
H 0.60 3.34 0.39
H 3.11 2.65 0.18
C -2.53 -0.30 1.69
O -0.64 1.75 1.75
N 2.29 2.08 0.30
C 1.05 2.62 -0.28
H -3.30 -1.54 -1.83